# Vibrations (calculated, gas phase, harmonic)

## Nc1ccc(C(=O)N[C@H]2CC[C@H](OC(F)(F)F)C2)cc1, C13H15F3N2O2

Vibrational wavenumbers, cm⁻¹: 18, 28, 29, 40, 68, 95, 125, 134, 142, 198, 206, 269, 293, 311, 328, 354, 378, 402, 417, 433, 439, 458, 477, 496, 518, 575, 583, 618, 627, 645, 649, 697, 709, 730, 781, 807, 829, 834, 853, 857, 858, 881, 922, 956, 958, 985, 990, 1013, 1029, 1046, 1071, 1090, 1093, 1109, 1145, 1179, 1188, 1202, 1207, 1220, 1244, 1254, 1290, 1304, 1316, 1320, 1323, 1330, 1335, 1358, 1361, 1366, 1407, 1407, 1466, 1474, 1488, 1504, 1541, 1574, 1626, 1655, 1674, 1714, 3072, 3078, 3081, 3091, 3118, 3136, 3140, 3146, 3170, 3176, 3187, 3209, 3577, 3666, 3683
Zero-point energy: 173.6 kcal/mol
Entropy at 298.15 K (vibrations below 60 cm^-1 counted as 60): 570.9 J/(mol K)
Rotational constants (GHz): 1.512, 0.106, 0.103

## O/N=C(/CC1CC1)c1ccc(C(F)(F)F)cc1, C12H12F3NO

Vibrational wavenumbers, cm⁻¹: 4, 28, 36, 56, 64, 108, 126, 173, 221, 228, 281, 290, 346, 369, 393, 402, 413, 422, 435, 506, 556, 582, 601, 615, 650, 685, 730, 772, 782, 802, 814, 844, 856, 865, 903, 954, 978, 984, 994, 1006, 1038, 1050, 1078, 1083, 1100, 1130, 1140, 1154, 1179, 1203, 1206, 1208, 1225, 1262, 1304, 1322, 1334, 1346, 1359, 1390, 1424, 1441, 1473, 1480, 1520, 1557, 1622, 1667, 1696, 3034, 3097, 3142, 3147, 3164, 3191, 3203, 3216, 3220, 3229, 3242, 3842
Zero-point energy: 139.5 kcal/mol
Entropy at 298.15 K (vibrations below 60 cm^-1 counted as 60): 530.6 J/(mol K)
Rotational constants (GHz): 0.854, 0.225, 0.203

## CC(=O)O/C=C\P, C4H7O2P

Vibrational wavenumbers, cm⁻¹: 38, 72, 81, 124, 151, 241, 406, 413, 560, 594, 648, 695, 731, 857, 874, 945, 989, 1000, 1072, 1083, 1108, 1230, 1258, 1366, 1412, 1480, 1487, 1678, 1822, 2414, 2431, 3067, 3142, 3186, 3193, 3237
Zero-point energy: 64.5 kcal/mol
Entropy at 298.15 K (vibrations below 60 cm^-1 counted as 60): 391.2 J/(mol K)
Rotational constants (GHz): 5.310, 1.030, 0.873

## O=C(/C=C\[C@H](O)C1CC1)c1ccccc1, C13H14O2

Vibrational wavenumbers, cm⁻¹: 24, 44, 64, 86, 124, 147, 159, 207, 270, 286, 327, 376, 410, 433, 454, 470, 521, 593, 616, 624, 689, 701, 714, 765, 782, 803, 828, 838, 864, 876, 936, 954, 999, 1005, 1011, 1015, 1017, 1028, 1035, 1053, 1055, 1064, 1087, 1105, 1137, 1176, 1177, 1197, 1208, 1227, 1233, 1270, 1287, 1331, 1338, 1352, 1395, 1433, 1463, 1468, 1484, 1518, 1530, 1627, 1647, 1659, 1703, 3010, 3150, 3152, 3153, 3160, 3184, 3187, 3194, 3201, 3209, 3214, 3241, 3254, 3730
Zero-point energy: 150.6 kcal/mol
Entropy at 298.15 K (vibrations below 60 cm^-1 counted as 60): 486.0 J/(mol K)
Rotational constants (GHz): 2.134, 0.238, 0.224

## CSCOc1c(C#N)c(C#N)c(O)c(S(C)(=O)=O)c1/C(C)=N/O, C13H13N3O5S2

Vibrational wavenumbers, cm⁻¹: 30, 33, 52, 55, 62, 67, 94, 100, 107, 117, 121, 133, 136, 146, 163, 198, 209, 224, 235, 239, 254, 290, 304, 316, 338, 341, 356, 363, 374, 394, 405, 419, 458, 483, 497, 508, 535, 548, 549, 582, 668, 688, 711, 728, 737, 758, 772, 787, 805, 833, 886, 909, 943, 979, 984, 988, 996, 1014, 1034, 1039, 1053, 1096, 1158, 1238, 1253, 1258, 1279, 1339, 1348, 1358, 1365, 1375, 1385, 1403, 1420, 1448, 1453, 1470, 1472, 1479, 1488, 1490, 1491, 1515, 1607, 1624, 1701, 2284, 2286, 3046, 3048, 3052, 3056, 3109, 3128, 3153, 3153, 3158, 3162, 3174, 3498, 3838
Zero-point energy: 159.8 kcal/mol
Entropy at 298.15 K (vibrations below 60 cm^-1 counted as 60): 694.8 J/(mol K)
Rotational constants (GHz): 0.290, 0.191, 0.125

## C=C[C@@H]1C=C[C@H](C)C=C1, C9H12

Vibrational wavenumbers, cm⁻¹: 41, 84, 180, 223, 258, 302, 350, 359, 465, 560, 581, 593, 681, 737, 754, 809, 883, 934, 942, 942, 998, 999, 1001, 1019, 1053, 1063, 1104, 1143, 1152, 1188, 1221, 1283, 1315, 1319, 1349, 1377, 1403, 1412, 1446, 1454, 1501, 1506, 1683, 1683, 1731, 2994, 3003, 3032, 3111, 3116, 3140, 3146, 3147, 3150, 3169, 3171, 3235
Zero-point energy: 115.1 kcal/mol
Entropy at 298.15 K (vibrations below 60 cm^-1 counted as 60): 384.4 J/(mol K)
Rotational constants (GHz): 3.502, 1.030, 0.943